# Calculated bond lengths and angles (gas phase, atoms numbered as in the SMILES, hydrogens last)

## C[C@H](c1nc(Cl)ns1)[C@H]1CSCC[C@@H]1[Si](C)(C)C

bond: length (Å)
C1-C2: 1.528
C2-C3: 1.496
C3:N4: 1.313
N4:C5: 1.361
C5-Cl6: 1.709
C5:N7: 1.307
N7:S8: 1.650
C2-C9: 1.547
C9-C10: 1.530
C10-S11: 1.808
S11-C12: 1.809
C12-C13: 1.524
C13-C14: 1.538
C14-Si15: 1.901
Si15-C16: 1.871
Si15-C17: 1.874
Si15-C18: 1.869
S8:C3: 1.711
C14-C9: 1.540

angle: value (degrees)
C1-C2-C3: 109.0
C1-C2-C9: 112.9
C3-C2-C9: 109.1
C2-C3-N4: 124.0
C2-C3-S8: 124.5
N4-C3-S8: 111.5
C3-N4-C5: 107.8
N4-C5-Cl6: 118.7
N4-C5-N7: 121.3
Cl6-C5-N7: 120.0
C5-N7-S8: 106.2
N7-S8-C3: 93.2
C2-C9-C10: 111.5
C2-C9-C14: 112.8

## C[C@H](c1nc(Cl)ns1)[C@@H]1CSCC[C@H]1[Si](C)(C)C

bond: length (Å)
C1-C2: 1.530
C2-C3: 1.496
C3:N4: 1.312
N4:C5: 1.361
C5-Cl6: 1.709
C5:N7: 1.308
N7:S8: 1.650
C2-C9: 1.543
C9-C10: 1.527
C10-S11: 1.807
S11-C12: 1.808
C12-C13: 1.523
C13-C14: 1.538
C14-Si15: 1.898
Si15-C16: 1.874
Si15-C17: 1.869
Si15-C18: 1.871
S8:C3: 1.712
C14-C9: 1.543

angle: value (degrees)
C1-C2-C3: 109.0
C1-C2-C9: 112.9
C3-C2-C9: 109.0
C2-C3-N4: 124.2
C2-C3-S8: 124.4
N4-C3-S8: 111.4
C3-N4-C5: 107.8
N4-C5-Cl6: 118.7
N4-C5-N7: 121.3
Cl6-C5-N7: 120.0
C5-N7-S8: 106.1
N7-S8-C3: 93.4
C2-C9-C10: 112.1
C2-C9-C14: 112.1

## C[C@H](c1nc(F)c[nH]1)[C@H]1CCC[C@H](N(C)C)C[C@H]1NO

bond: length (Å)
C1-C2: 1.526
C2-C3: 1.496
C3:N4: 1.324
N4:C5: 1.351
C5-F6: 1.327
C5:C7: 1.364
C7:N8: 1.380
C2-C9: 1.548
C9-C10: 1.535
C10-C11: 1.533
C11-C12: 1.529
C12-C13: 1.526
C13-N14: 1.468
N14-C15: 1.454
N14-C16: 1.453
C13-C17: 1.537
C17-C18: 1.535
C18-N19: 1.478
N19-O20: 1.441
N8:C3: 1.354
C18-C9: 1.538

angle: value (degrees)
C1-C2-C3: 110.5
C1-C2-C9: 111.7
C3-C2-C9: 113.0
C2-C3-N4: 126.6
C2-C3-N8: 122.1
N4-C3-N8: 111.3
C3-N4-C5: 104.3
N4-C5-F6: 120.3
N4-C5-C7: 113.1
F6-C5-C7: 126.6
C5-C7-N8: 103.2
C7-N8-C3: 108.2
C2-C9-C10: 111.1
C2-C9-C18: 114.0

## C[C@H](c1nc(F)c[nH]1)[C@@H]1CCC[C@H](N(C)C)C[C@H]1NO

bond: length (Å)
C1-C2: 1.525
C2-C3: 1.492
C3:N4: 1.322
N4:C5: 1.351
C5-F6: 1.326
C5:C7: 1.362
C7:N8: 1.382
C2-C9: 1.553
C9-C10: 1.530
C10-C11: 1.529
C11-C12: 1.524
C12-C13: 1.529
C13-N14: 1.470
N14-C15: 1.450
N14-C16: 1.452
C13-C17: 1.533
C17-C18: 1.527
C18-N19: 1.469
N19-O20: 1.445
N8:C3: 1.357
C18-C9: 1.543

angle: value (degrees)
C1-C2-C3: 110.8
C1-C2-C9: 113.1
C3-C2-C9: 110.9
C2-C3-N4: 127.2
C2-C3-N8: 121.9
N4-C3-N8: 110.9
C3-N4-C5: 104.6
N4-C5-F6: 120.3
N4-C5-C7: 113.1
F6-C5-C7: 126.6
C5-C7-N8: 103.0
C7-N8-C3: 108.3
C2-C9-C10: 110.9
C2-C9-C18: 109.3